Electron affinities of radicals (computed, isolated molecules, 298.15 K, machine-learned potential, ±3 kJ/mol)

radical: anion; electron affinity (kJ/mol)
O=C1CCC([N+](=O)[O-])C[C]1Cc1ccccc1: O=C1CCC([N+](=O)[O-])C[C-]1Cc1ccccc1; 219.3
O=C1[CH]CC([N+](=O)[O-])CC1Cc1ccccc1: O=C1[CH-]CC([N+](=O)[O-])CC1Cc1ccccc1; 230.3